**Bond lengths and angles, computed (gas phase, atoms numbered as in the SMILES, hydrogens last)**

O=C(O)CCSCCCO

| bond | length (Å) |
| --- | --- |
| O1=C2 | 1.200 |
| C2-O3 | 1.359 |
| C2-C4 | 1.504 |
| C4-C5 | 1.521 |
| C5-S6 | 1.808 |
| S6-C7 | 1.819 |
| C7-C8 | 1.524 |
| C8-C9 | 1.514 |
| C9-O10 | 1.424 |

| angle | value (degrees) |
| --- | --- |
| O1-C2-O3 | 121.9 |
| O1-C2-C4 | 125.7 |
| O3-C2-C4 | 112.3 |
| C2-C4-C5 | 111.3 |
| C4-C5-S6 | 113.4 |
| C5-S6-C7 | 100.9 |
| S6-C7-C8 | 112.2 |
| C7-C8-C9 | 113.4 |
| C8-C9-O10 | 108.9 |

O=C(O)CCSCCCl

| bond | length (Å) |
| --- | --- |
| O1=C2 | 1.203 |
| C2-O3 | 1.348 |
| C2-C4 | 1.504 |
| C4-C5 | 1.518 |
| C5-S6 | 1.807 |
| S6-C7 | 1.806 |
| C7-C8 | 1.513 |
| C8-Cl9 | 1.790 |

| angle | value (degrees) |
| --- | --- |
| O1-C2-O3 | 122.8 |
| O1-C2-C4 | 125.7 |
| O3-C2-C4 | 111.5 |
| C2-C4-C5 | 111.9 |
| C4-C5-S6 | 112.9 |
| C5-S6-C7 | 100.6 |
| S6-C7-C8 | 111.4 |
| C7-C8-Cl9 | 110.2 |

O=C(O)CCSCF

| bond | length (Å) |
| --- | --- |
| O1=C2 | 1.204 |
| C2-O3 | 1.343 |
| C2-C4 | 1.505 |
| C4-C5 | 1.521 |
| C5-S6 | 1.809 |
| S6-C7 | 1.779 |
| C7-F8 | 1.391 |

| angle | value (degrees) |
| --- | --- |
| O1-C2-O3 | 122.9 |
| O1-C2-C4 | 125.6 |
| O3-C2-C4 | 111.5 |
| C2-C4-C5 | 112.8 |
| C4-C5-S6 | 115.0 |
| C5-S6-C7 | 101.8 |
| S6-C7-F8 | 112.2 |

O=C(O)CCSCOc1ccccc1

| bond | length (Å) |
| --- | --- |
| O1=C2 | 1.205 |
| C2-O3 | 1.343 |
| C2-C4 | 1.505 |
| C4-C5 | 1.522 |
| C5-S6 | 1.810 |
| S6-C7 | 1.784 |
| C7-O8 | 1.421 |
| O8-C9 | 1.366 |
| C9:C10 | 1.391 |
| C10:C11 | 1.395 |
| C11:C12 | 1.386 |
| C12:C13 | 1.395 |
| C13:C14 | 1.385 |
| C14:C9 | 1.396 |

| angle | value (degrees) |
| --- | --- |
| O1-C2-O3 | 122.7 |
| O1-C2-C4 | 125.5 |
| O3-C2-C4 | 111.7 |
| C2-C4-C5 | 112.7 |
| C4-C5-S6 | 115.2 |
| C5-S6-C7 | 101.5 |
| S6-C7-O8 | 109.4 |
| C7-O8-C9 | 116.9 |
| O8-C9-C10 | 124.5 |
| O8-C9-C14 | 115.3 |
| C10-C9-C14 | 120.2 |
| C9-C10-C11 | 119.2 |
| C10-C11-C12 | 121.0 |
| C11-C12-C13 | 119.3 |

O=C(O)CCSCc1ccc([N+](=O)[O-])cc1

| bond | length (Å) |
| --- | --- |
| O1=C2 | 1.203 |
| C2-O3 | 1.347 |
| C2-C4 | 1.503 |
| C4-C5 | 1.527 |
| C5-S6 | 1.807 |
| S6-C7 | 1.812 |
| C7-C8 | 1.503 |
| C8:C9 | 1.394 |
| C9:C10 | 1.390 |
| C10:C11 | 1.384 |
| C11-N12 | 1.468 |
| N12=O13 | 1.222 |
| N12-O14 | 1.222 |
| C11:C15 | 1.388 |
| C15:C16 | 1.386 |
| C16:C8 | 1.397 |

| angle | value (degrees) |
| --- | --- |
| O1-C2-O3 | 123.0 |
| O1-C2-C4 | 125.3 |
| O3-C2-C4 | 111.7 |
| C2-C4-C5 | 112.1 |
| C4-C5-S6 | 114.3 |
| C5-S6-C7 | 100.9 |
| S6-C7-C8 | 114.0 |
| C7-C8-C9 | 120.0 |
| C7-C8-C16 | 120.9 |
| C9-C8-C16 | 119.1 |
| C8-C9-C10 | 121.0 |
| C9-C10-C11 | 118.3 |
| C10-C11-N12 | 118.9 |
| C10-C11-C15 | 122.3 |

O=C(O)CSCC(F)F

| bond | length (Å) |
| --- | --- |
| O1=C2 | 1.200 |
| C2-O3 | 1.348 |
| C2-C4 | 1.509 |
| C4-S5 | 1.795 |
| S5-C6 | 1.801 |
| C6-C7 | 1.504 |
| C7-F8 | 1.363 |
| C7-F9 | 1.359 |

| angle | value (degrees) |
| --- | --- |
| O1-C2-O3 | 123.1 |
| O1-C2-C4 | 127.0 |
| O3-C2-C4 | 110.0 |
| C2-C4-S5 | 115.0 |
| C4-S5-C6 | 102.1 |
| S5-C6-C7 | 113.4 |
| C6-C7-F8 | 110.4 |
| C6-C7-F9 | 109.4 |
| F8-C7-F9 | 106.7 |